Conformers, computed (isolated molecules, atoms numbered as in the SMILES, hydrogens last, ±0.4 kJ/mol):

CC(C)C1=NNCC1:

{"conformer": "1", "shape": "C1-C2-C4-N5 6°", "energy_above_the_lowest_kj_per_mol": 0.00}
{"conformer": "2", "shape": "C1-C2-C4-N5 118°", "energy_above_the_lowest_kj_per_mol": 0.44}

CO/C(CP(C)C)=N\Cc1ccco1:

{"conformer": "1", "shape": "C1-O2-C3-C4 5°; O2-C3-C4-P5 81°; C3-C4-P5-C6 75°; C3-N8-C9-C10 -175°; N8-C9-C10-C11 0°", "energy_above_the_lowest_kj_per_mol": 0.00}
{"conformer": "2", "shape": "C1-O2-C3-C4 9°; O2-C3-C4-P5 79°; C3-C4-P5-C6 70°; C3-N8-C9-C10 -178°; N8-C9-C10-C11 1°", "energy_above_the_lowest_kj_per_mol": 0.12}
{"conformer": "3", "shape": "C1-O2-C3-C4 -19°; O2-C3-C4-P5 -72°; C3-C4-P5-C6 -163°; C3-N8-C9-C10 85°; N8-C9-C10-C11 -96°", "energy_above_the_lowest_kj_per_mol": 0.34}
{"conformer": "4", "shape": "C1-O2-C3-C4 15°; O2-C3-C4-P5 75°; C3-C4-P5-C6 69°; C3-N8-C9-C10 168°; N8-C9-C10-C11 112°", "energy_above_the_lowest_kj_per_mol": 4.19}
{"conformer": "5", "shape": "C1-O2-C3-C4 17°; O2-C3-C4-P5 74°; C3-C4-P5-C6 70°; C3-N8-C9-C10 96°; N8-C9-C10-C11 113°", "energy_above_the_lowest_kj_per_mol": 4.44}

CS[C@@H]1[C@@H](N)[C@@H](F)S[C@@]1(C#N)NC(F)(F)F:

{"conformer": "1", "shape": "C1-S2-C3-C4 46°; C3-C4-N5-H22 -56°; S8-C9-N12-C13 -74°; C9-N12-C13-F14 167°", "energy_above_the_lowest_kj_per_mol": 0.00}
{"conformer": "2", "shape": "C1-S2-C3-C4 37°; C3-C4-N5-H22 -178°; S8-C9-N12-C13 -73°; C9-N12-C13-F14 -72°", "energy_above_the_lowest_kj_per_mol": 0.09}
{"conformer": "3", "shape": "C1-S2-C3-C4 39°; C3-C4-N5-H22 65°; S8-C9-N12-C13 74°; C9-N12-C13-F14 -43°", "energy_above_the_lowest_kj_per_mol": 7.90}
{"conformer": "4", "shape": "C1-S2-C3-C4 -106°; C3-C4-N5-H22 58°; S8-C9-N12-C13 176°; C9-N12-C13-F14 52°", "energy_above_the_lowest_kj_per_mol": 9.73}
{"conformer": "5", "shape": "C1-S2-C3-C4 -100°; C3-C4-N5-H22 163°; S8-C9-N12-C13 -74°; C9-N12-C13-F14 48°", "energy_above_the_lowest_kj_per_mol": 10.33}

CS[C@@H]1[C@@H](N)[C@H](F)S[C@]1(C#N)NC(F)(F)F:

{"conformer": "1", "shape": "C1-S2-C3-C4 -146°; C3-C4-N5-H22 -59°; S8-C9-N12-C13 54°; C9-N12-C13-F14 155°", "energy_above_the_lowest_kj_per_mol": 0.00}
{"conformer": "2", "shape": "C1-S2-C3-C4 -147°; C3-C4-N5-H22 66°; S8-C9-N12-C13 68°; C9-N12-C13-F14 79°", "energy_above_the_lowest_kj_per_mol": 7.28}
{"conformer": "3", "shape": "C1-S2-C3-C4 -141°; C3-C4-N5-H22 -54°; S8-C9-N12-C13 86°; C9-N12-C13-F14 77°", "energy_above_the_lowest_kj_per_mol": 12.70}
{"conformer": "4", "shape": "C1-S2-C3-C4 -155°; C3-C4-N5-H22 -54°; S8-C9-N12-C13 130°; C9-N12-C13-F14 175°", "energy_above_the_lowest_kj_per_mol": 13.27}